A relaxed molecule, computed positions (Å). Atoms in the order of the SMILES, hydrogens last

BrCCCc1ccco1:

atom x y z
Br1 -0.705 0.920 -3.047
C2 0.212 1.568 -1.451
C3 1.374 0.679 -1.071
C4 0.959 -0.742 -0.683
C5 -0.007 -0.761 0.442
C6 -1.320 -1.087 0.545
C7 -1.699 -0.831 1.904
C8 -0.588 -0.366 2.520
O9 0.456 -0.313 1.647
H10 -0.550 1.597 -0.678
H11 0.531 2.575 -1.697
H12 2.095 0.642 -1.888
H13 1.871 1.150 -0.218
H14 0.498 -1.238 -1.536
H15 1.850 -1.311 -0.414
H16 -1.939 -1.456 -0.254
H17 -2.663 -0.976 2.356
H18 -0.376 -0.052 3.525

Bonds of each atom but hydrogen, with their lengths:
Br1: C2 1.951
C2: Br1 1.951, C3 1.512, H10 1.086, H11 1.085
C3: C2 1.512, C4 1.530, H12 1.090, H13 1.094
C4: C3 1.530, C5 1.483, H14 1.089, H15 1.091
C5: C4 1.483, C6 1.357, O9 1.366
C6: C5 1.357, C7 1.434, H16 1.076
C7: C6 1.434, C8 1.353, H17 1.075
C8: C7 1.353, O9 1.362, H18 1.074
O9: C5 1.366, C8 1.362

Angles: Br1–C2–C3 112°, C2–C3–C4 114°, C3–C4–C5 112°, C4–C5–C6 134°, C4–C5–O9 116°, C6–C5–O9 110°, C5–C6–C7 107°, C6–C7–C8 106°, C7–C8–O9 111°, C5–O9–C8 107°